Enthalpies of homolysis (calculated, gas phase, 298.15 K, ±0.6 kcal/mol)

**CS(=O)(=O)c1nc(OC2CCCN2)c[nH]1**

{"bond": "C-H", "radicals_formed": "CS(=O)(=O)c1nc(OC2CCCN2)[c][nH]1 + [H]", "enthalpy_of_homolysis_kcal_per_mol": 122.4}
{"bond": "C-O", "radicals_formed": "CS(=O)(=O)c1n[c]c[nH]1 + [O]C1CCCN1", "enthalpy_of_homolysis_kcal_per_mol": 108.3}
{"bond": "C-H", "radicals_formed": "[CH2]S(=O)(=O)c1nc(OC2CCCN2)c[nH]1 + [H]", "enthalpy_of_homolysis_kcal_per_mol": 104.1}
{"bond": "N-H", "radicals_formed": "CS(=O)(=O)c1nc(OC2CCC[N]2)c[nH]1 + [H]", "enthalpy_of_homolysis_kcal_per_mol": 99.0}
{"bond": "C-H", "radicals_formed": "CS(=O)(=O)c1nc(OC2[CH]CCN2)c[nH]1 + [H]", "enthalpy_of_homolysis_kcal_per_mol": 98.9}
{"bond": "C-H", "radicals_formed": "CS(=O)(=O)c1nc(OC2C[CH]CN2)c[nH]1 + [H]", "enthalpy_of_homolysis_kcal_per_mol": 97.2}
{"bond": "C-H", "radicals_formed": "CS(=O)(=O)c1nc(O[C]2CCCN2)c[nH]1 + [H]", "enthalpy_of_homolysis_kcal_per_mol": 95.2}
{"bond": "C-H", "radicals_formed": "CS(=O)(=O)c1nc(OC2CC[CH]N2)c[nH]1 + [H]", "enthalpy_of_homolysis_kcal_per_mol": 91.2}
{"bond": "N-H", "radicals_formed": "CS(=O)(=O)C1=NC(OC2CCCN2)=C[N]1 + [H]", "enthalpy_of_homolysis_kcal_per_mol": 88.3}
{"bond": "C-S", "radicals_formed": "C[S](=O)=O + [c]1nc(OC2CCCN2)c[nH]1", "enthalpy_of_homolysis_kcal_per_mol": 86.0}
{"bond": "C-S", "radicals_formed": "[CH3] + O=[S](=O)c1nc(OC2CCCN2)c[nH]1", "enthalpy_of_homolysis_kcal_per_mol": 73.4}
{"bond": "C-O", "radicals_formed": "CS(=O)(=O)c1nc([O])c[nH]1 + [CH]1CCCN1", "enthalpy_of_homolysis_kcal_per_mol": 64.4}

**CS(=O)(=O)c1nc(OCc2ccc(NN)nc2)cnc1CCl**

{"bond": "C-H", "radicals_formed": "CS(=O)(=O)c1nc(OCc2c[c]c(NN)nc2)cnc1CCl + [H]", "enthalpy_of_homolysis_kcal_per_mol": 114.4}
{"bond": "C-H", "radicals_formed": "CS(=O)(=O)c1nc(OCc2[c]cc(NN)nc2)cnc1CCl + [H]", "enthalpy_of_homolysis_kcal_per_mol": 112.2}
{"bond": "C-H", "radicals_formed": "CS(=O)(=O)c1nc(OCc2[c]nc(NN)cc2)cnc1CCl + [H]", "enthalpy_of_homolysis_kcal_per_mol": 109.0}
{"bond": "C-O", "radicals_formed": "CS(=O)(=O)c1n[c]cnc1CCl + NNc1ccc(C[O])cn1", "enthalpy_of_homolysis_kcal_per_mol": 108.8}
{"bond": "C-H", "radicals_formed": "CS(=O)(=O)c1nc(OCc2ccc(NN)nc2)[c]nc1CCl + [H]", "enthalpy_of_homolysis_kcal_per_mol": 107.8}
{"bond": "C-C", "radicals_formed": "[CH2]Oc1cnc(CCl)c(S(C)(=O)=O)n1 + NNc1cc[c]cn1", "enthalpy_of_homolysis_kcal_per_mol": 106.0}
{"bond": "C-H", "radicals_formed": "[CH2]S(=O)(=O)c1nc(OCc2ccc(NN)nc2)cnc1CCl + [H]", "enthalpy_of_homolysis_kcal_per_mol": 104.3}
{"bond": "C-C", "radicals_formed": "CS(=O)(=O)c1[c]ncc(OCc2ccc(NN)nc2)n1 + [CH2]Cl", "enthalpy_of_homolysis_kcal_per_mol": 100.0}
{"bond": "C-H", "radicals_formed": "CS(=O)(=O)c1nc(OCc2ccc(NN)nc2)cnc1[CH]Cl + [H]", "enthalpy_of_homolysis_kcal_per_mol": 89.5}
{"bond": "C-H", "radicals_formed": "CS(=O)(=O)c1nc(O[CH]c2ccc(NN)nc2)cnc1CCl + [H]", "enthalpy_of_homolysis_kcal_per_mol": 88.8}
{"bond": "C-N", "radicals_formed": "CS(=O)(=O)c1nc(OCc2cc[c]nc2)cnc1CCl + [NH]N", "enthalpy_of_homolysis_kcal_per_mol": 85.8}
{"bond": "N-H", "radicals_formed": "CS(=O)(=O)c1nc(OCc2ccc(N[NH])nc2)cnc1CCl + [H]", "enthalpy_of_homolysis_kcal_per_mol": 80.1}
{"bond": "C-S", "radicals_formed": "C[S](=O)=O + NNc1ccc(COc2cnc(CCl)[c]n2)cn1", "enthalpy_of_homolysis_kcal_per_mol": 76.0}
{"bond": "N-H", "radicals_formed": "CS(=O)(=O)c1nc(OCc2ccc([N]N)nc2)cnc1CCl + [H]", "enthalpy_of_homolysis_kcal_per_mol": 75.0}
{"bond": "C-S", "radicals_formed": "[CH3] + NNc1ccc(COc2cnc(CCl)c([S](=O)=O)n2)cn1", "enthalpy_of_homolysis_kcal_per_mol": 74.4}
{"bond": "C-Cl", "radicals_formed": "[CH2]c1ncc(OCc2ccc(NN)nc2)nc1S(C)(=O)=O + [Cl]", "enthalpy_of_homolysis_kcal_per_mol": 72.1}
{"bond": "C-O", "radicals_formed": "CS(=O)(=O)c1nc([O])cnc1CCl + [CH2]c1ccc(NN)nc1", "enthalpy_of_homolysis_kcal_per_mol": 64.3}
{"bond": "N-N", "radicals_formed": "CS(=O)(=O)c1nc(OCc2ccc([NH])nc2)cnc1CCl + [NH2]", "enthalpy_of_homolysis_kcal_per_mol": 58.6}

**CS(=O)(=O)c1nc(S(N)(=O)=O)oc1O**

{"bond": "C-O", "radicals_formed": "CS(=O)(=O)c1[c]oc(S(N)(=O)=O)n1 + [OH]", "enthalpy_of_homolysis_kcal_per_mol": 128.7}
{"bond": "N-H", "radicals_formed": "CS(=O)(=O)c1nc(S([NH])(=O)=O)oc1O + [H]", "enthalpy_of_homolysis_kcal_per_mol": 109.6}
{"bond": "C-H", "radicals_formed": "[CH2]S(=O)(=O)c1nc(S(N)(=O)=O)oc1O + [H]", "enthalpy_of_homolysis_kcal_per_mol": 104.5}
{"bond": "C-S", "radicals_formed": "C[S](=O)=O + NS(=O)(=O)c1n[c]c(O)o1", "enthalpy_of_homolysis_kcal_per_mol": 94.0}
{"bond": "C-S", "radicals_formed": "CS(=O)(=O)c1n[c]oc1O + N[S](=O)=O", "enthalpy_of_homolysis_kcal_per_mol": 84.0}
{"bond": "O-H", "radicals_formed": "CS(=O)(=O)c1nc(S(N)(=O)=O)oc1[O] + [H]", "enthalpy_of_homolysis_kcal_per_mol": 82.9}
{"bond": "N-S", "radicals_formed": "CS(=O)(=O)c1nc([S](=O)=O)oc1O + [NH2]", "enthalpy_of_homolysis_kcal_per_mol": 81.0}
{"bond": "C-S", "radicals_formed": "[CH3] + NS(=O)(=O)c1nc([S](=O)=O)c(O)o1", "enthalpy_of_homolysis_kcal_per_mol": 75.2}

**CS(=O)(=O)c1nc[nH]c1C#Cc1c[nH]nc1C#CC(F)F**

{"bond": "C-C", "radicals_formed": "CS(=O)(=O)c1[c][nH]cn1 + [C]#Cc1c[nH]nc1C#CC(F)F", "enthalpy_of_homolysis_kcal_per_mol": 150.5}
{"bond": "C-C", "radicals_formed": "[C]#Cc1[nH]cnc1S(C)(=O)=O + FC(F)C#Cc1[c]c[nH]n1", "enthalpy_of_homolysis_kcal_per_mol": 148.8}
{"bond": "C-C", "radicals_formed": "CS(=O)(=O)c1nc[nH]c1C#Cc1[c]n[nH]c1 + [C]#CC(F)F", "enthalpy_of_homolysis_kcal_per_mol": 147.3}
{"bond": "C-H", "radicals_formed": "CS(=O)(=O)c1nc[nH]c1C#Cc1[c][nH]nc1C#CC(F)F + [H]", "enthalpy_of_homolysis_kcal_per_mol": 120.6}
{"bond": "C-C", "radicals_formed": "[C]#Cc1n[nH]cc1C#Cc1[nH]cnc1S(C)(=O)=O + F[CH]F", "enthalpy_of_homolysis_kcal_per_mol": 120.4}
{"bond": "C-H", "radicals_formed": "CS(=O)(=O)c1n[c][nH]c1C#Cc1c[nH]nc1C#CC(F)F + [H]", "enthalpy_of_homolysis_kcal_per_mol": 117.4}
{"bond": "C-H", "radicals_formed": "[CH2]S(=O)(=O)c1nc[nH]c1C#Cc1c[nH]nc1C#CC(F)F + [H]", "enthalpy_of_homolysis_kcal_per_mol": 104.6}
{"bond": "C-F", "radicals_formed": "CS(=O)(=O)c1nc[nH]c1C#Cc1c[nH]nc1C#C[CH]F + [F]", "enthalpy_of_homolysis_kcal_per_mol": 104.3}
{"bond": "N-H", "radicals_formed": "CS(=O)(=O)c1nc[nH]c1C#CC1=C[N]N=C1C#CC(F)F + [H]", "enthalpy_of_homolysis_kcal_per_mol": 101.9}
{"bond": "N-H", "radicals_formed": "CS(=O)(=O)C1=C(C#Cc2c[nH]nc2C#CC(F)F)[N]C=N1 + [H]", "enthalpy_of_homolysis_kcal_per_mol": 94.6}
{"bond": "C-H", "radicals_formed": "CS(=O)(=O)c1nc[nH]c1C#Cc1c[nH]nc1C#C[C](F)F + [H]", "enthalpy_of_homolysis_kcal_per_mol": 93.9}
{"bond": "C-S", "radicals_formed": "C[S](=O)=O + FC(F)C#Cc1n[nH]cc1C#Cc1[c]nc[nH]1", "enthalpy_of_homolysis_kcal_per_mol": 86.5}
{"bond": "C-S", "radicals_formed": "[CH3] + O=[S](=O)c1nc[nH]c1C#Cc1c[nH]nc1C#CC(F)F", "enthalpy_of_homolysis_kcal_per_mol": 73.2}

**CS(=O)(=O)c1ncc(NC(=O)Nc2cccc3ccccc23)s1**

{"bond": "C-H", "radicals_formed": "CS(=O)(=O)c1n[c]c(NC(=O)Nc2cccc3ccccc23)s1 + [H]", "enthalpy_of_homolysis_kcal_per_mol": 114.9}
{"bond": "C-H", "radicals_formed": "CS(=O)(=O)c1ncc(NC(=O)Nc2cc[c]c3ccccc23)s1 + [H]", "enthalpy_of_homolysis_kcal_per_mol": 113.5}
{"bond": "C-H", "radicals_formed": "CS(=O)(=O)c1ncc(NC(=O)Nc2cccc3[c]cccc23)s1 + [H]", "enthalpy_of_homolysis_kcal_per_mol": 113.5}
{"bond": "C-H", "radicals_formed": "CS(=O)(=O)c1ncc(NC(=O)Nc2c[c]cc3ccccc23)s1 + [H]", "enthalpy_of_homolysis_kcal_per_mol": 113.4}
{"bond": "C-H", "radicals_formed": "CS(=O)(=O)c1ncc(NC(=O)Nc2cccc3c[c]ccc23)s1 + [H]", "enthalpy_of_homolysis_kcal_per_mol": 113.3}
{"bond": "C-H", "radicals_formed": "CS(=O)(=O)c1ncc(NC(=O)Nc2cccc3cc[c]cc23)s1 + [H]", "enthalpy_of_homolysis_kcal_per_mol": 113.2}
{"bond": "C-H", "radicals_formed": "CS(=O)(=O)c1ncc(NC(=O)Nc2[c]ccc3ccccc23)s1 + [H]", "enthalpy_of_homolysis_kcal_per_mol": 112.9}
{"bond": "C-H", "radicals_formed": "CS(=O)(=O)c1ncc(NC(=O)Nc2cccc3ccc[c]c23)s1 + [H]", "enthalpy_of_homolysis_kcal_per_mol": 112.8}
{"bond": "C-N", "radicals_formed": "CS(=O)(=O)c1nc[c]s1 + [NH]C(=O)Nc1cccc2ccccc12", "enthalpy_of_homolysis_kcal_per_mol": 110.5}
{"bond": "C-N", "radicals_formed": "CS(=O)(=O)c1ncc(NC([NH])=O)s1 + [c]1cccc2ccccc12", "enthalpy_of_homolysis_kcal_per_mol": 106.0}
{"bond": "C-H", "radicals_formed": "[CH2]S(=O)(=O)c1ncc(NC(=O)Nc2cccc3ccccc23)s1 + [H]", "enthalpy_of_homolysis_kcal_per_mol": 104.3}
{"bond": "N-H", "radicals_formed": "CS(=O)(=O)c1ncc(NC(=O)[N]c2cccc3ccccc23)s1 + [H]", "enthalpy_of_homolysis_kcal_per_mol": 87.3}
{"bond": "N-H", "radicals_formed": "CS(=O)(=O)c1ncc([N]C(=O)Nc2cccc3ccccc23)s1 + [H]", "enthalpy_of_homolysis_kcal_per_mol": 86.9}
{"bond": "C-N", "radicals_formed": "CS(=O)(=O)c1ncc(N[C]=O)s1 + [NH]c1cccc2ccccc12", "enthalpy_of_homolysis_kcal_per_mol": 81.2}
{"bond": "C-N", "radicals_formed": "CS(=O)(=O)c1ncc([NH])s1 + O=[C]Nc1cccc2ccccc12", "enthalpy_of_homolysis_kcal_per_mol": 78.5}
{"bond": "C-S", "radicals_formed": "C[S](=O)=O + O=C(Nc1cn[c]s1)Nc1cccc2ccccc12", "enthalpy_of_homolysis_kcal_per_mol": 78.3}
{"bond": "C-S", "radicals_formed": "[CH3] + O=C(Nc1cnc([S](=O)=O)s1)Nc1cccc2ccccc12", "enthalpy_of_homolysis_kcal_per_mol": 72.8}

**CS(=O)(=O)c1ncn[nH]1**

{"bond": "C-H", "radicals_formed": "CS(=O)(=O)c1n[c]n[nH]1 + [H]", "enthalpy_of_homolysis_kcal_per_mol": 119.8}
{"bond": "N-H", "radicals_formed": "CS(=O)(=O)C1=NC=N[N]1 + [H]", "enthalpy_of_homolysis_kcal_per_mol": 111.7}
{"bond": "C-H", "radicals_formed": "[CH2]S(=O)(=O)c1ncn[nH]1 + [H]", "enthalpy_of_homolysis_kcal_per_mol": 103.7}
{"bond": "C-S", "radicals_formed": "C[S](=O)=O + [c]1ncn[nH]1", "enthalpy_of_homolysis_kcal_per_mol": 82.3}
{"bond": "C-S", "radicals_formed": "[CH3] + O=[S](=O)c1ncn[nH]1", "enthalpy_of_homolysis_kcal_per_mol": 73.9}

**CS(=O)(=O)c1ncnc(O)n1**

{"bond": "C-O", "radicals_formed": "CS(=O)(=O)c1n[c]ncn1 + [OH]", "enthalpy_of_homolysis_kcal_per_mol": 120.7}
{"bond": "O-H", "radicals_formed": "CS(=O)(=O)c1ncnc([O])n1 + [H]", "enthalpy_of_homolysis_kcal_per_mol": 117.5}
{"bond": "C-H", "radicals_formed": "CS(=O)(=O)c1n[c]nc(O)n1 + [H]", "enthalpy_of_homolysis_kcal_per_mol": 109.3}
{"bond": "C-H", "radicals_formed": "[CH2]S(=O)(=O)c1ncnc(O)n1 + [H]", "enthalpy_of_homolysis_kcal_per_mol": 105.2}
{"bond": "C-S", "radicals_formed": "[CH3] + O=[S](=O)c1ncnc(O)n1", "enthalpy_of_homolysis_kcal_per_mol": 75.2}
{"bond": "C-S", "radicals_formed": "C[S](=O)=O + Oc1n[c]ncn1", "enthalpy_of_homolysis_kcal_per_mol": 72.2}

**CS(=O)(=O)c1ncnc2ncsc12**

{"bond": "C-H", "radicals_formed": "CS(=O)(=O)c1ncnc2n[c]sc12 + [H]", "enthalpy_of_homolysis_kcal_per_mol": 110.7}
{"bond": "C-H", "radicals_formed": "CS(=O)(=O)c1n[c]nc2ncsc12 + [H]", "enthalpy_of_homolysis_kcal_per_mol": 110.3}
{"bond": "C-H", "radicals_formed": "[CH2]S(=O)(=O)c1ncnc2ncsc12 + [H]", "enthalpy_of_homolysis_kcal_per_mol": 105.0}
{"bond": "C-S", "radicals_formed": "C[S](=O)=O + [c]1ncnc2ncsc12", "enthalpy_of_homolysis_kcal_per_mol": 74.4}
{"bond": "C-S", "radicals_formed": "[CH3] + O=[S](=O)c1ncnc2ncsc12", "enthalpy_of_homolysis_kcal_per_mol": 74.1}